Vibrations, computed (isolated molecules, harmonic):

**C=C[C@]1(OC)SC[C@@H](CN)C[C@@H]1B(O)O, C9H18BNO3S**

Vibrational wavenumbers, cm⁻¹: 49, 63, 80, 86, 95, 112, 164, 173, 186, 200, 225, 240, 268, 282, 299, 324, 346, 364, 366, 438, 468, 483, 491, 519, 549, 615, 639, 678, 710, 738, 770, 816, 822, 871, 887, 912, 944, 964, 970, 989, 1021, 1033, 1038, 1059, 1096, 1102, 1118, 1126, 1139, 1142, 1167, 1188, 1206, 1227, 1245, 1283, 1284, 1324, 1329, 1332, 1357, 1385, 1388, 1401, 1431, 1434, 1439, 1462, 1478, 1490, 1500, 1515, 1518, 1660, 1685, 2984, 2995, 3009, 3034, 3037, 3057, 3087, 3090, 3111, 3120, 3127, 3147, 3148, 3240, 3506, 3594, 3710, 3848
Zero-point energy: 175.3 kcal/mol
Entropy at 298.15 K (vibrations below 60 cm^-1 counted as 60): 538.2 J/(mol K)
Rotational constants (GHz): 0.669, 0.461, 0.347

**C=C[C@]1(OCC)CCSC[C@H](OC(F)(F)F)C1, C11H17F3O2S**

Vibrational wavenumbers, cm⁻¹: 27, 47, 61, 75, 81, 94, 120, 151, 165, 182, 206, 225, 255, 265, 297, 313, 328, 357, 387, 414, 435, 470, 472, 496, 516, 569, 628, 629, 668, 687, 698, 766, 801, 824, 839, 855, 879, 899, 922, 948, 966, 1009, 1025, 1030, 1036, 1051, 1080, 1117, 1123, 1144, 1163, 1175, 1180, 1190, 1209, 1224, 1266, 1270, 1286, 1307, 1312, 1319, 1325, 1333, 1352, 1393, 1403, 1407, 1431, 1435, 1457, 1468, 1473, 1490, 1493, 1500, 1507, 1538, 1690, 3024, 3038, 3049, 3060, 3065, 3065, 3067, 3095, 3101, 3116, 3120, 3130, 3130, 3134, 3140, 3157, 3242
Zero-point energy: 172.9 kcal/mol
Entropy at 298.15 K (vibrations below 60 cm^-1 counted as 60): 563.1 J/(mol K)
Rotational constants (GHz): 0.495, 0.345, 0.259

**C=C[C@]1(OCC)CCSC[C@@H](OC(F)(F)F)C1, C11H17F3O2S**

Vibrational wavenumbers, cm⁻¹: 21, 32, 46, 60, 88, 107, 144, 149, 170, 181, 210, 239, 264, 275, 297, 318, 360, 371, 404, 417, 451, 467, 480, 492, 552, 607, 615, 632, 664, 682, 702, 745, 782, 818, 825, 875, 895, 914, 930, 945, 955, 979, 1010, 1026, 1038, 1063, 1080, 1118, 1129, 1141, 1159, 1179, 1186, 1192, 1199, 1235, 1259, 1265, 1286, 1294, 1313, 1321, 1328, 1330, 1367, 1380, 1402, 1415, 1419, 1432, 1456, 1472, 1487, 1492, 1508, 1508, 1515, 1530, 1687, 3020, 3048, 3051, 3055, 3062, 3070, 3078, 3083, 3107, 3110, 3113, 3128, 3136, 3138, 3139, 3159, 3244
Zero-point energy: 173.1 kcal/mol
Entropy at 298.15 K (vibrations below 60 cm^-1 counted as 60): 558.7 J/(mol K)
Rotational constants (GHz): 0.506, 0.349, 0.259

**C=C[C@]1(OCCO)CC[C@H]2C[C@H](NC)C[C@H]21, C13H23NO2**

Vibrational wavenumbers, cm⁻¹: 27, 63, 74, 76, 103, 127, 134, 148, 190, 200, 206, 247, 289, 305, 328, 354, 383, 420, 425, 449, 479, 483, 493, 558, 600, 625, 724, 734, 778, 799, 824, 854, 882, 889, 912, 920, 931, 945, 962, 1000, 1008, 1021, 1029, 1030, 1060, 1068, 1081, 1096, 1109, 1126, 1134, 1140, 1151, 1166, 1188, 1197, 1215, 1231, 1240, 1253, 1265, 1266, 1273, 1296, 1310, 1320, 1321, 1334, 1349, 1351, 1361, 1377, 1384, 1406, 1409, 1445, 1456, 1460, 1485, 1487, 1495, 1502, 1504, 1508, 1509, 1517, 1525, 1688, 2926, 2966, 3007, 3017, 3033, 3046, 3051, 3056, 3061, 3073, 3081, 3084, 3085, 3097, 3107, 3110, 3112, 3127, 3137, 3154, 3238, 3516, 3815
Zero-point energy: 220.1 kcal/mol
Entropy at 298.15 K (vibrations below 60 cm^-1 counted as 60): 536.8 J/(mol K)
Rotational constants (GHz): 0.694, 0.381, 0.282